Calculated positions (Å) and forces (kcal/mol/Å, ±0.2), distorted molecules. Atoms in the order of the SMILES, hydrogens last

**N#C[C@](N)(Cc1ccc(N)cc1)[C@H]1CO1**

Energy above the relaxed shape: 260.4 kcal/mol

N1: at (0.207, 0.686, 3.380); force (-56.4, -188.3, -208.9)
C2: at (-0.058, -0.233, 2.356); force (78.6, 296.2, 315.8)
C3: at (-0.182, -1.084, 1.360); force (-70.9, -166.1, -119.7)
N4: at (0.918, -1.656, 0.725); force (102.3, 77.4, -97.7)
C5: at (-1.178, -0.717, 0.218); force (61.1, 296.4, 206.1)
C6: at (-0.336, 0.612, -0.587); force (-42.0, -125.1, 3.4)
C7: at (0.462, 0.280, -1.774); force (-141.1, -49.6, 138.8)
C8: at (0.847, 1.300, -2.453); force (80.9, 67.7, -85.6)
C9: at (0.907, 2.552, -1.940); force (-123.1, 35.7, 107.1)
N10: at (1.468, 3.572, -2.550); force (1.3, 137.1, -36.4)
C11: at (-0.123, 2.936, -0.648); force (131.4, -91.1, -192.6)
C12: at (-0.645, 1.857, -0.136); force (6.0, 3.9, 50.8)
C13: at (-0.837, -2.408, 1.950); force (-83.9, 236.6, 155.0)
C14: at (-0.758, -3.630, 1.592); force (20.7, -252.9, -144.3)
O15: at (-0.017, -3.393, 2.753); force (-5.1, 36.9, -9.8)
H16: at (1.502, -2.110, 1.377); force (25.8, -8.3, 18.2)
H17: at (1.565, -0.832, 0.081); force (-56.7, -72.5, 63.7)
H18: at (-1.322, -1.352, -0.377); force (-35.8, -221.4, -192.8)
H19: at (-2.163, -0.468, 0.767); force (32.4, 8.6, -30.4)
H20: at (0.100, -0.605, -2.211); force (17.0, -33.4, -11.2)
H21: at (1.292, 1.065, -3.406); force (7.4, 11.3, -11.9)
H22: at (1.546, 3.393, -3.543); force (8.9, 9.5, -1.3)
H23: at (1.027, 4.655, -2.393); force (36.1, -99.8, -10.1)
H24: at (0.068, 3.864, -0.425); force (0.4, 110.8, 44.8)
H25: at (-0.901, 2.176, 0.833); force (-43.0, -26.1, 36.5)
H26: at (-1.830, -2.041, 2.601); force (58.2, -25.4, -37.8)
H27: at (-1.640, -4.358, 1.720); force (32.1, 26.6, -8.9)
H28: at (-0.069, -3.846, 0.590); force (-42.4, 5.4, 59.2)

**CC(=O)O/C=C/Cc1ccc(Cl)cc1**

Energy above the relaxed shape: 47.6 kcal/mol

C1: at (-0.285, 3.845, 3.238); force (-4.6, 89.1, -0.3)
C2: at (0.426, 3.348, 2.076); force (48.0, -29.5, -60.8)
O3: at (1.564, 3.605, 1.701); force (-44.8, -3.5, 20.4)
O4: at (-0.370, 2.442, 1.391); force (-30.9, 5.4, 32.9)
C5: at (0.075, 1.772, 0.307); force (91.9, 72.1, 13.3)
C6: at (-0.552, 0.890, -0.380); force (-145.3, -14.4, 70.8)
C7: at (-0.109, 0.282, -1.531); force (5.6, -79.9, -122.3)
C8: at (0.018, -1.310, -1.397); force (-56.3, 79.4, -66.6)
C9: at (0.699, -1.844, -0.383); force (91.1, 53.7, 90.8)
C10: at (0.888, -3.163, -0.177); force (-31.8, -37.0, -55.8)
C11: at (0.200, -3.977, -1.153); force (75.4, -29.1, 126.2)
Cl12: at (0.276, -5.666, -0.864); force (0.1, -17.1, -5.8)
C13: at (-0.593, -3.458, -2.028); force (-86.5, -5.8, -138.1)
C14: at (-0.681, -2.114, -2.300); force (44.7, 6.9, 75.9)
H15: at (0.420, 4.519, 3.791); force (-19.5, -17.0, -7.7)
H16: at (-1.200, 4.457, 2.937); force (29.8, -15.2, 2.3)
H17: at (-0.684, 3.100, 3.830); force (-10.6, -39.8, 28.6)
H18: at (1.073, 2.171, 0.033); force (-12.2, -14.9, -3.1)
H19: at (-1.652, 0.607, -0.008); force (55.9, 12.9, -16.5)
H20: at (0.836, 0.679, -1.844); force (17.7, 3.5, -2.7)
H21: at (-0.797, 0.455, -2.493); force (25.8, -6.0, 49.4)
H22: at (1.332, -1.123, 0.316); force (-37.7, -31.0, -32.1)
H23: at (1.509, -3.577, 0.574); force (7.2, -7.1, 11.6)
H24: at (-1.157, -4.085, -2.779); force (15.8, 5.3, 29.0)
H25: at (-1.318, -1.729, -3.003); force (-28.7, 18.9, -39.4)

**OCCCCl**

Energy above the relaxed shape: 84.2 kcal/mol

O1: at (-0.898, -1.386, 0.287); force (-74.7, -11.6, 75.0)
C2: at (-0.559, -0.236, 1.103); force (47.2, 31.3, -117.4)
C3: at (0.564, 0.119, 0.092); force (201.0, 59.1, 176.7)
C4: at (0.398, 0.491, -1.250); force (9.6, -101.1, -99.7)
Cl5: at (-0.746, 1.586, -1.606); force (-88.8, 106.0, -8.2)
H6: at (-1.714, -1.616, 0.784); force (8.6, -21.7, -29.4)
H7: at (-0.227, -0.380, 2.112); force (4.2, -11.2, 7.0)
H8: at (-1.241, 0.627, 0.988); force (-9.6, -19.0, 9.9)
H9: at (1.249, 1.187, 0.584); force (-45.1, -61.2, -20.6)
H10: at (1.650, -0.722, 0.293); force (-83.8, 50.8, -22.9)
H11: at (-0.108, -0.368, -1.713); force (18.2, -12.7, -3.5)
H12: at (1.202, 0.718, -1.970); force (13.3, -8.7, 33.2)